One bond to hydrogen stretched or pressed: calculated positions (Å) and forces (eV/Å, ±0.009); atoms in the order of the SMILES, hydrogens last

molecule                        bond     relaxed length (Å)  length (Å)  force on H, away from its neighbour (eV/Å)  energy above the relaxed shape (eV)
C=C[C@H](C=O)S/C=C/c1ccc(F)cc1  C15–H26  1.082               1.298       -4.162                                      0.551
CP(C)COCc1ccc(F)cc1             C3–H19   1.091               0.960       6.357                                       0.364
O=C(O)N(CCl)c1ccncc1            O3–H13   0.964               1.156       -5.203                                      0.620

## C=C[C@H](C=O)S/C=C/c1ccc(F)cc1

Positions:
C1 0.931 0.945 -4.217
C2 0.296 0.309 -3.233
C3 0.296 -1.173 -3.095
C4 -1.071 -1.794 -2.934
O5 -2.043 -1.185 -2.554
S6 1.222 -1.769 -1.625
C7 0.336 -0.957 -0.352
C8 0.961 -0.463 0.725
C9 0.309 0.121 1.900
C10 -1.081 0.255 2.016
C11 -1.653 0.822 3.143
C12 -0.823 1.254 4.166
F13 -1.376 1.798 5.261
C14 0.552 1.140 4.094
C15 1.108 0.573 2.953
H16 0.911 2.022 -4.288
H17 1.486 0.406 -4.972
H18 -0.261 0.860 -2.487
H19 0.813 -1.652 -3.928
H20 -1.110 -2.879 -3.124
H21 -0.742 -0.943 -0.454
H22 2.045 -0.495 0.754
H23 -1.728 -0.087 1.221
H24 -2.722 0.930 3.240
H25 1.163 1.488 4.913
H26 2.398 0.458 2.866

Forces:
C1 -0.034 0.022 0.047
C2 0.014 -0.002 -0.035
C3 0.005 0.008 0.012
C4 -0.028 0.021 0.001
O5 0.029 -0.021 -0.009
S6 0.007 0.006 -0.001
C7 -0.024 -0.004 -0.007
C8 -0.010 -0.019 -0.038
C9 0.288 -0.050 -0.068
C10 0.033 0.019 0.056
C11 -0.012 0.014 0.035
C12 -0.019 -0.023 -0.051
F13 0.023 -0.005 -0.016
C14 0.227 0.005 0.025
C15 3.649 -0.316 -0.220
H16 0.003 -0.014 -0.001
H17 0.011 -0.018 -0.018
H18 -0.002 0.007 0.003
H19 0.000 -0.007 0.003
H20 -0.004 0.004 -0.002
H21 0.003 0.003 -0.002
H22 -0.012 0.009 0.021
H23 0.004 -0.008 -0.014
H24 -0.002 0.000 0.001
H25 -0.012 0.002 0.000
H26 -4.137 0.366 0.274

## CP(C)COCc1ccc(F)cc1

Positions:
C1 -0.697 3.832 0.377
P2 -0.008 2.790 -0.967
C3 1.632 2.395 -0.242
C4 -0.873 1.207 -0.602
O5 -0.765 0.835 0.762
C6 -1.312 -0.447 1.013
C7 -0.490 -1.559 0.413
C8 -1.075 -2.542 -0.378
C9 -0.313 -3.575 -0.919
C10 1.042 -3.593 -0.659
F11 1.790 -4.581 -1.178
C12 1.661 -2.627 0.115
C13 0.883 -1.609 0.651
H14 -0.614 3.347 1.347
H15 -1.745 4.044 0.169
H16 -0.162 4.781 0.397
H17 1.542 2.040 0.784
H18 2.255 3.288 -0.264
H19 2.061 1.722 -0.775
H20 -0.441 0.438 -1.250
H21 -1.930 1.317 -0.879
H22 -2.340 -0.503 0.638
H23 -1.341 -0.540 2.099
H24 -2.137 -2.504 -0.580
H25 -0.753 -4.344 -1.537
H26 2.726 -2.682 0.289
H27 1.345 -0.838 1.252

Forces:
C1 -0.035 0.015 -0.027
P2 -0.011 0.055 0.075
C3 -2.675 4.257 3.379
C4 -0.037 0.018 0.017
O5 -0.001 0.003 -0.015
C6 -0.020 0.000 0.026
C7 -0.040 0.001 0.007
C8 0.039 -0.006 -0.006
C9 -0.046 0.000 -0.011
C10 0.020 -0.016 0.001
F11 0.000 0.002 -0.003
C12 0.014 0.040 0.020
C13 0.032 -0.043 -0.025
H14 0.006 -0.004 -0.005
H15 0.003 0.004 0.011
H16 0.001 -0.006 0.003
H17 -0.049 0.087 0.040
H18 -0.067 0.061 0.066
H19 2.829 -4.459 -3.539
H20 0.014 -0.025 -0.012
H21 0.027 -0.004 0.001
H22 0.009 0.002 0.004
H23 0.001 0.001 -0.023
H24 -0.014 -0.001 0.001
H25 0.007 0.010 0.012
H26 -0.015 -0.003 -0.003
H27 0.005 0.009 0.010

## O=C(O)N(CCl)c1ccncc1

Positions:
O1 -0.305 1.178 2.326
C2 -1.111 0.525 1.717
O3 -2.380 0.339 2.134
N4 -0.882 -0.134 0.525
C5 -1.968 -0.746 -0.172
Cl6 -2.938 0.414 -1.156
C7 0.376 -0.029 -0.125
C8 0.441 0.010 -1.514
C9 1.691 0.058 -2.120
N10 2.846 0.071 -1.456
C11 2.760 0.036 -0.124
C12 1.571 -0.016 0.589
H13 -2.464 0.937 3.120
H14 -1.578 -1.483 -0.861
H15 -2.662 -1.191 0.526
H16 -0.450 0.030 -2.124
H17 1.758 0.094 -3.199
H18 3.700 0.040 0.413
H19 1.581 -0.039 1.665

Forces:
O1 0.141 0.044 -0.005
C2 -0.175 0.161 0.355
O3 -0.582 2.441 4.145
N4 -0.012 -0.042 -0.041
C5 -0.014 0.016 0.025
Cl6 -0.001 -0.001 -0.002
C7 -0.005 0.011 0.008
C8 -0.008 0.003 0.001
C9 0.009 -0.015 -0.027
N10 0.003 0.009 -0.002
C11 0.008 -0.013 0.021
C12 -0.003 0.003 -0.020
H13 0.633 -2.620 -4.458
H14 0.002 -0.013 -0.012
H15 0.006 0.005 -0.005
H16 0.002 0.005 0.005
H17 -0.001 -0.001 0.014
H18 -0.002 0.006 -0.003
H19 0.001 0.003 0.001